Relaxed molecules, calculated positions (Å). Atoms in the order of the SMILES, hydrogens last

atom x y z
C1 -0.264 -3.547 -0.765
O2 -0.358 -2.123 -0.892
C3 -0.457 -1.466 0.275
O4 -0.518 -2.009 1.345
C5 -0.495 0.031 0.053
C6 -0.413 0.801 1.361
C7 -0.668 2.281 1.111
C8 0.090 2.788 -0.080
C9 0.679 1.999 -0.977
C10 0.607 0.490 -0.918
C11 1.911 -0.067 -0.526
N12 2.927 -0.512 -0.199
H13 -1.139 -3.940 -0.255
H14 0.629 -3.810 -0.205
H15 -0.207 -3.925 -1.779
H16 -1.448 0.252 -0.440
H17 -1.127 0.394 2.074
H18 0.581 0.657 1.791
H19 -1.737 2.460 0.956
H20 -0.390 2.864 1.989
H21 0.160 3.861 -0.210
H22 1.241 2.423 -1.798
H23 0.391 0.097 -1.911

Bonds of each atom but hydrogen, with their lengths:
C1: O2 1.433, H13 1.086, H14 1.086, H15 1.084
O2: C1 1.433, C3 1.343
C3: O2 1.343, O4 1.201, C5 1.514
O4: C3 1.201
C5: C3 1.514, C6 1.520, C10 1.539, H16 1.095
C6: C5 1.520, C7 1.522, H17 1.088, H18 1.093
C7: C6 1.522, C8 1.500, H19 1.095, H20 1.090
C8: C7 1.500, C9 1.332, H21 1.083
C9: C8 1.332, C10 1.512, H22 1.082
C10: C5 1.539, C9 1.512, C11 1.471, H23 1.090
C11: C10 1.471, N12 1.156
N12: C11 1.156

Double bonds: C3=O4, C8=C9
Triple bond: C11#N12

SMILES: COC(=O)[C@H]1CCC=C[C@H]1C#N

---

atom x y z
C1 -2.236 4.131 0.168
C2 -1.295 3.011 0.486
O3 -0.467 2.528 -0.221
O4 -1.558 2.585 1.769
O5 -0.745 1.452 2.091
C6 -1.298 0.307 1.557
O7 -2.305 0.286 0.921
C8 -0.394 -0.850 1.901
C9 0.380 -1.291 0.683
C10 0.148 -2.532 0.101
C11 0.852 -2.937 -1.026
C12 1.805 -2.097 -1.602
N13 2.557 -2.518 -2.701
C14 2.035 -0.847 -1.021
C15 1.331 -0.451 0.104
H16 -3.127 3.698 -0.285
H17 -2.528 4.672 1.063
H18 -1.760 4.793 -0.547
H19 0.276 -0.557 2.708
H20 -1.035 -1.656 2.253
H21 -0.594 -3.194 0.528
H22 0.663 -3.909 -1.461
H23 2.099 -3.208 -3.271
H24 2.916 -1.765 -3.264
H25 2.769 -0.183 -1.458
H26 1.506 0.531 0.522

Bonds of each atom but hydrogen, with their lengths:
C1: C2 1.497, H16 1.089, H17 1.086, H18 1.084
C2: C1 1.497, O3 1.191, O4 1.377
O3: C2 1.191
O4: C2 1.377, O5 1.431
O5: O4 1.431, C6 1.379
C6: O5 1.379, O7 1.191, C8 1.508
O7: C6 1.191
C8: C6 1.508, C9 1.509, H19 1.089, H20 1.088
C9: C8 1.509, C10 1.390, C15 1.395
C10: C9 1.390, C11 1.389, H21 1.082
C11: C10 1.389, C12 1.395, H22 1.082
C12: C11 1.395, N13 1.397, C14 1.397
N13: C12 1.397, H23 1.005, H24 1.006
C14: C12 1.397, C15 1.385, H25 1.082
C15: C9 1.395, C14 1.385, H26 1.082

Double bonds: C2=O3, C6=O7
Aromatic bonds: C9:C10, C9:C15, C10:C11, C11:C12, C12:C14, C14:C15

SMILES: CC(=O)OOC(=O)Cc1ccc(N)cc1